Relaxed molecules, calculated positions (Å). Atoms in the order of the SMILES, hydrogens last

C=C(C)C/C(=N\Cc1ccc(N)cc1)OC:

atom  x (Å)   y (Å)   z (Å)
C1    -0.655  -1.930  -2.000
C2    -0.803  -0.605  -2.023
C3    -1.987  0.085   -1.416
C4    0.223   0.285   -2.681
C5    0.652   1.423   -1.786
N6    1.359   1.396   -0.736
C7    1.861   0.122   -0.253
C8    1.052   -0.399  0.912
C9    1.017   -1.765  1.183
C10   0.297   -2.271  2.256
C11   -0.417  -1.414  3.095
N12   -1.204  -1.924  4.134
C13   -0.389  -0.045  2.827
C14   0.339   0.452   1.753
O15   0.135   2.592   -2.230
C16   0.430   3.734   -1.431
H17   -1.399  -2.566  -1.542
H18   0.214   -2.407  -2.433
H19   -2.504  0.694   -2.161
H20   -2.688  -0.635  -1.000
H21   -1.667  0.755   -0.615
H22   1.091   -0.304  -2.975
H23   -0.201  0.731   -3.581
H24   2.891   0.287   0.071
H25   1.888   -0.651  -1.026
H26   1.547   -2.451  0.535
H27   0.273   -3.339  2.439
H28   -0.870  -2.799  4.505
H29   -1.375  -1.265  4.876
H30   -0.945  0.634   3.462
H31   0.349   1.515   1.556
H32   -0.049  4.568   -1.932
H33   0.032   3.609   -0.426
H34   1.504   3.887   -1.361

C5=N6 E: O15 and C7 on opposite sides

O=CCC(=O)OO[N+](=O)[O-]:

atom  x (Å)   y (Å)   z (Å)
O1    -1.545  2.314   -2.245
C2    -0.628  1.683   -1.792
C3    -0.832  0.353   -1.091
C4    0.129   0.193   0.051
O5    1.283   0.480   0.069
O6    -0.551  -0.368  1.121
O7    0.303   -0.500  2.229
N8    1.119   -1.742  2.057
O9    1.821   -1.885  3.003
O10   0.949   -2.359  1.057
H11   0.415   2.025   -1.873
H12   -1.867  0.246   -0.780
H13   -0.596  -0.439  -1.807